Computed positions (Å), relaxed positions (Å), forces (kJ/mol/Å, ±0.9) and work on the way back, half of force times distance (kJ/mol), a distorted molecule. Atoms in the order of the SMILES, hydrogens last

## Cc1ccc([C@@H]2CC[C@@H](S)CC2)cc1

C1: at (-1.254, 3.210, 3.779); relaxed (-1.288, 3.223, 3.779); force (-168.3, 44.8, -73.3); work (3.2)
C2: at (-0.838, 2.240, 2.706); relaxed (-0.831, 2.246, 2.733); force (41.4, 40.6, 102.9); work (1.7)
C3: at (0.412, 1.608, 2.843); relaxed (0.395, 1.595, 2.842); force (-15.6, 1.3, -25.1); work (0.1)
C4: at (0.845, 0.729, 1.878); relaxed (0.827, 0.711, 1.859); force (-128.6, -23.4, -117.7); work (2.5)
C5: at (0.017, 0.442, 0.731); relaxed (0.048, 0.445, 0.735); force (214.4, -28.6, 88.8); work (3.5)
C6: at (0.501, -0.524, -0.329); relaxed (0.521, -0.520, -0.322); force (84.4, -32.8, 91.3); work (1.1)
C7: at (0.693, 0.151, -1.667); relaxed (0.706, 0.159, -1.682); force (53.3, 79.6, -87.1); work (1.3)
C8: at (1.233, -0.802, -2.753); relaxed (1.228, -0.820, -2.729); force (-85.7, -55.8, 155.8); work (2.6)
C9: at (0.324, -2.030, -2.839); relaxed (0.310, -2.030, -2.859); force (-40.3, 42.1, -105.5); work (1.3)
S10: at (0.874, -3.195, -4.115); relaxed (0.881, -3.193, -4.133); force (-29.4, 2.9, -26.4); work (0.1)
C11: at (0.102, -2.707, -1.521); relaxed (0.103, -2.709, -1.511); force (-15.1, -83.8, 104.0); work (0.6)
C12: at (-0.419, -1.735, -0.449); relaxed (-0.414, -1.722, -0.468); force (57.6, 96.1, -236.5); work (3.0)
C13: at (-1.159, 1.098, 0.621); relaxed (-1.183, 1.095, 0.627); force (-259.4, 94.0, -53.8); work (2.8)
C14: at (-1.635, 1.992, 1.613); relaxed (-1.614, 1.978, 1.610); force (195.8, -135.6, -44.5); work (3.1)
H15: at (-0.888, 2.974, 4.753); relaxed (-0.883, 2.967, 4.756); force (38.7, -30.1, 52.8); work (0.3)
H16: at (-0.934, 4.232, 3.534); relaxed (-0.955, 4.234, 3.539); force (-8.1, -21.6, 5.1); work (0.1)
H17: at (-2.378, 3.213, 3.842); relaxed (-2.374, 3.241, 3.852); force (99.4, 17.0, 0.1); work (0.4)
H18: at (1.035, 1.817, 3.710); relaxed (1.020, 1.778, 3.708); force (-15.7, -0.7, -13.6); work (0.1)
H19: at (1.781, 0.228, 1.963); relaxed (1.784, 0.215, 1.970); force (55.8, -26.1, 8.1); work (0.3)
H20: at (1.485, -0.922, 0.016); relaxed (1.501, -0.898, -0.007); force (-38.1, 32.1, -21.3); work (0.3)
H21: at (1.390, 1.023, -1.605); relaxed (1.387, 1.006, -1.584); force (-49.9, -58.0, 21.5); work (0.8)
H22: at (-0.271, 0.567, -1.991); relaxed (-0.256, 0.565, -2.010); force (9.9, -7.6, -2.2); work (0.1)
H23: at (2.197, -1.160, -2.444); relaxed (2.224, -1.168, -2.439); force (74.8, -9.5, 16.0); work (1.1)
H24: at (1.348, -0.313, -3.688); relaxed (1.333, -0.331, -3.698); force (-5.7, 34.1, -83.2); work (0.2)
H25: at (-0.637, -1.687, -3.241); relaxed (-0.660, -1.698, -3.241); force (-2.8, -8.1, 9.8); work (0.1)
H26: at (2.031, -3.466, -3.538); relaxed (2.044, -3.492, -3.538); force (45.0, -15.2, 16.5); work (0.5)
H27: at (-0.588, -3.583, -1.598); relaxed (-0.582, -3.549, -1.622); force (45.8, 71.6, -19.5); work (1.6)
H28: at (1.063, -3.132, -1.175); relaxed (1.061, -3.121, -1.178); force (-21.3, 15.7, -8.4); work (0.1)
H29: at (-1.373, -1.340, -0.770); relaxed (-1.407, -1.367, -0.763); force (-56.8, -12.5, 1.0); work (1.1)
H30: at (-0.520, -2.217, 0.459); relaxed (-0.531, -2.219, 0.496); force (-28.8, -89.7, 183.0); work (3.6)
H31: at (-1.852, 0.951, -0.246); relaxed (-1.818, 0.910, -0.229); force (82.7, -7.2, 68.0); work (2.1)
H32: at (-2.576, 2.421, 1.496); relaxed (-2.575, 2.465, 1.504); force (-129.2, 74.3, -6.8); work (1.5)

Sum of the work: 41.3 kJ/mol. Energy above the relaxed shape: 40.9 kJ/mol